Conformers, calculated (gas phase, atoms numbered as in the SMILES, hydrogens last, from a machine-learned potential, ±0.1 kcal/mol)

OB(O)/C=C\C=C/Oc1ccccc1

conformer: shape, relative energy (kcal/mol)
1: H15-O1-B2-O3 -180°; O1-B2-O3-H16 0°; O1-B2-C4-C5 -177°; C4-C5-C6-C7 178°; C6-C7-O8-C9 157°, 0.00
2: H15-O1-B2-O3 -178°; O1-B2-O3-H16 -174°; O1-B2-C4-C5 -144°; C4-C5-C6-C7 -172°; C6-C7-O8-C9 -157°, 2.73
3: H15-O1-B2-O3 0°; O1-B2-O3-H16 0°; O1-B2-C4-C5 -179°; C4-C5-C6-C7 -179°; C6-C7-O8-C9 -152°, 2.90
4: H15-O1-B2-O3 -179°; O1-B2-O3-H16 3°; O1-B2-C4-C5 -38°; C4-C5-C6-C7 -41°; C6-C7-O8-C9 161°, 3.13

OB(O)/C=C\C=C\Oc1ccccc1

1: H15-O1-B2-O3 -180°; O1-B2-O3-H16 0°; O1-B2-C4-C5 -179°; C4-C5-C6-C7 180°; C6-C7-O8-C9 -158°, 0.00
2: H15-O1-B2-O3 0°; O1-B2-O3-H16 180°; O1-B2-C4-C5 -2°; C4-C5-C6-C7 -179°; C6-C7-O8-C9 0°, 0.18
3: H15-O1-B2-O3 1°; O1-B2-O3-H16 1°; O1-B2-C4-C5 1°; C4-C5-C6-C7 179°; C6-C7-O8-C9 -158°, 2.78
4: H15-O1-B2-O3 -174°; O1-B2-O3-H16 -177°; O1-B2-C4-C5 37°; C4-C5-C6-C7 -176°; C6-C7-O8-C9 -2°, 3.02

NC(=O)c1cccc(CC[N+](=O)[O-])c1

1: H15-N1-C2-O3 160°; N1-C2-C4-C5 157°; C7-C8-C9-C10 -96°; C8-C9-C10-N11 -62°; C9-C10-N11-O12 117°, 0.00
2: H15-N1-C2-O3 -9°; N1-C2-C4-C5 20°; C7-C8-C9-C10 -95°; C8-C9-C10-N11 61°; C9-C10-N11-O12 54°, 0.42
3: H15-N1-C2-O3 161°; N1-C2-C4-C5 -17°; C7-C8-C9-C10 -92°; C8-C9-C10-N11 63°; C9-C10-N11-O12 53°, 0.57
4: H15-N1-C2-O3 159°; N1-C2-C4-C5 -21°; C7-C8-C9-C10 -95°; C8-C9-C10-N11 178°; C9-C10-N11-O12 -88°, 1.33
5: H15-N1-C2-O3 9°; N1-C2-C4-C5 160°; C7-C8-C9-C10 88°; C8-C9-C10-N11 180°; C9-C10-N11-O12 -89°, 1.52

CO[SiH2]c1ccc(C#N)cc1

1: C1-O2-Si3-C4 -61°; O2-Si3-C4-C5 131°, 0.00
2: C1-O2-Si3-C4 174°; O2-Si3-C4-C5 -24°, 0.36

F[C@H](Br)CC[C@@H]1CO1

1: F1-C2-C4-C5 -64°; C2-C4-C5-C6 -70°; C4-C5-C6-C7 145°, 0.00
2: F1-C2-C4-C5 56°; C2-C4-C5-C6 -179°; C4-C5-C6-C7 140°, 0.26
3: F1-C2-C4-C5 -60°; C2-C4-C5-C6 -177°; C4-C5-C6-C7 142°, 0.28
4: F1-C2-C4-C5 -180°; C2-C4-C5-C6 52°; C4-C5-C6-C7 131°, 0.46
5: F1-C2-C4-C5 -174°; C2-C4-C5-C6 177°; C4-C5-C6-C7 141°, 0.64

CN[C@H]1CC[C@H]2CCC[C@H](N(C)[C@H]3CCCS3)[C@H]2C1

1: C1-N2-C3-C4 71°; C9-C10-N11-C12 42°; C10-N11-C13-C14 164°, 0.00
2: C1-N2-C3-C4 63°; C9-C10-N11-C12 -46°; C10-N11-C13-C14 165°, 0.40
3: C1-N2-C3-C4 174°; C9-C10-N11-C12 42°; C10-N11-C13-C14 165°, 0.53
4: C1-N2-C3-C4 73°; C9-C10-N11-C12 82°; C10-N11-C13-C14 95°, 1.62
5: C1-N2-C3-C4 75°; C9-C10-N11-C12 -42°; C10-N11-C13-C14 -50°, 1.86